## Calculated proton affinities (isolated molecules, 298.15 K, machine-learned potential, ±0.5 kcal/mol)

### OCc1cc(O)[nH]n1

ion formed	atom	proton affinity (kcal/mol)
OCc1cc(O)[nH][nH+]1	N	222.9
OCc1cc([OH2+])[nH]n1	O	164.1

### OCc1cc(S)n[nH]1

ion formed	atom	proton affinity (kcal/mol)
OCc1cc(S)[nH+][nH]1	N	219.5
OCc1cc([SH2+])n[nH]1	S	191.7
[OH2+]Cc1cc(S)n[nH]1	O	182.3

### Oc1cc(-c2ccccc2)n[nH]1

ion formed	atom	proton affinity (kcal/mol)
Oc1cc(-c2ccccc2)[nH+][nH]1	N	222.8
[OH2+]c1cc(-c2ccccc2)n[nH]1	O	164.3

### Oc1cc(Br)[nH]n1

ion formed	atom	proton affinity (kcal/mol)
Oc1cc(Br)[nH][nH+]1	N	210.1
[OH2+]c1cc(Br)[nH]n1	O	171.1

### Oc1cc(C(F)(F)F)[nH]n1

ion formed	atom	proton affinity (kcal/mol)
Oc1cc(C(F)(F)F)[nH][nH+]1	N	204.0
[OH2+]c1cc(C(F)(F)F)[nH]n1	O	166.5

### Oc1cc(Cc2ccccc2)[nH]n1

ion formed	atom	proton affinity (kcal/mol)
Oc1cc(Cc2ccccc2)[nH][nH+]1	N	222.4
[OH2+]c1cc(Cc2ccccc2)[nH]n1	O	180.2

### Oc1cc(S)[nH]n1

ion formed	atom	proton affinity (kcal/mol)
Oc1cc(S)[nH][nH+]1	N	212.8
Oc1cc([SH2+])[nH]n1	S	175.9
[OH2+]c1cc(S)[nH]n1	O	172.7

### Oc1cc[nH]n1

ion formed	atom	proton affinity (kcal/mol)
Oc1cc[nH][nH+]1	N	213.3
[OH2+]c1cc[nH]n1	O	174.3